## Geometry and vibrations (calculated, isolated molecules, Å, at the energy minimum)

### COC(=O)c1cc(SC)on1, C6H7NO3S

18
COC(=O)c1cc(SC)on1
C -3.4675 1.2151 1.6237
O -2.5860 0.2183 1.0905
C -1.4092 0.6884 0.6906
O -1.0672 1.8430 0.7542
C -0.5224 -0.3661 0.1417
C 0.7908 -0.1471 -0.3442
C 1.1808 -1.3916 -0.7290
S 2.6224 -2.0499 -1.4277
C 3.5702 -0.5243 -1.5366
O 0.1945 -2.2810 -0.4980
N -0.8948 -1.6196 0.0602
H -4.3652 0.6802 1.9082
H -3.6865 1.9645 0.8680
H -3.0130 1.6959 2.4855
H 1.3237 0.7832 -0.3836
H 4.5291 -0.7991 -1.9671
H 3.7269 -0.0994 -0.5487
H 3.0732 0.1896 -2.1877

Vibrational wavenumbers, cm⁻¹: 39, 71, 94, 101, 155, 171, 186, 215, 308, 313, 334, 364, 508, 549, 628, 660, 743, 782, 815, 820, 940, 976, 983, 984, 1007, 1034, 1100, 1186, 1201, 1229, 1297, 1361, 1462, 1476, 1483, 1492, 1498, 1506, 1509, 1580, 1784, 3055, 3068, 3151, 3152, 3160, 3187, 3299
Zero-point energy: 81.5 kcal/mol
Entropy at 298.15 K (vibrations below 60 cm^-1 counted as 60): 443.0 J/(mol K)
Rotational constants (GHz): 2.994, 0.446, 0.390

### CC(C)(C)c1cc(CO)ccn1, C10H15NO

27
CC(C)(C)c1cc(CO)ccn1
C 0.3211 -2.7235 0.1605
C 0.2584 -1.4782 -0.7284
C -0.6689 -1.7530 -1.9157
C 1.6578 -1.1646 -1.2476
C -0.3274 -0.3328 0.0846
C 0.3404 0.8734 0.2910
C -0.2616 1.8765 1.0460
C 0.4445 3.1820 1.3079
O 1.3064 3.5795 0.2584
C -1.5235 1.6314 1.5700
C -2.1162 0.4003 1.3185
N -1.5470 -0.5619 0.5963
H -0.6702 -2.9764 0.5298
H 0.7121 -3.5666 -0.4104
H 0.9761 -2.5570 1.0167
H -0.7117 -0.8907 -2.5828
H -1.6763 -1.9702 -1.5672
H -0.3005 -2.6075 -2.4851
H 2.3555 -0.9673 -0.4330
H 1.6574 -0.3047 -1.9183
H 2.0328 -2.0219 -1.8069
H 1.3194 1.0478 -0.1277
H -0.2952 3.9561 1.5293
H 1.0836 3.0806 2.1847
H 0.7777 3.6896 -0.5348
H -2.0431 2.3791 2.1541
H -3.1015 0.1797 1.7102

Vibrational wavenumbers, cm⁻¹: 32, 49, 120, 139, 191, 232, 251, 279, 302, 316, 327, 328, 342, 380, 417, 461, 475, 548, 571, 641, 734, 781, 827, 846, 918, 932, 950, 958, 964, 986, 998, 1009, 1050, 1053, 1080, 1121, 1157, 1213, 1234, 1244, 1246, 1272, 1314, 1330, 1379, 1392, 1398, 1418, 1425, 1444, 1483, 1494, 1497, 1504, 1507, 1511, 1513, 1532, 1613, 1648, 3026, 3028, 3029, 3033, 3090, 3100, 3102, 3107, 3109, 3130, 3134, 3165, 3189, 3222, 3834
Zero-point energy: 146.8 kcal/mol
Entropy at 298.15 K (vibrations below 60 cm^-1 counted as 60): 452.5 J/(mol K)
Rotational constants (GHz): 1.509, 0.631, 0.498

### c1ccc2nc(CC[C@@H]3CC[C@@H]4S[C@H]4C3)ccc2c1, C17H19NS

38
c1ccc2nc(CC[C@@H]3CC[C@@H]4S[C@H]4C3)ccc2c1
C -2.5277 -3.6887 -1.8805
C -1.2215 -3.3891 -2.3274
C -0.6661 -2.1582 -2.0869
C -1.3973 -1.1722 -1.3842
N -0.8008 0.0351 -1.1604
C -1.4594 0.9457 -0.4814
C -0.7870 2.2767 -0.2432
C 0.7347 2.2268 -0.1293
C 1.2806 1.8660 1.2610
C 2.8403 1.9277 1.2284
C 3.5934 0.6849 0.6587
C 2.9254 -0.3961 1.4616
S 2.3135 -2.0989 1.2982
C 1.5077 -0.4858 1.0677
C 0.7052 0.5241 1.8343
C -2.7765 0.7322 0.0086
C -3.3924 -0.4660 -0.2166
C -2.7030 -1.4744 -0.9300
C -3.2545 -2.7501 -1.1940
H -2.9502 -4.6633 -2.0790
H -0.6559 -4.1406 -2.8597
H 0.3337 -1.9114 -2.4146
H -1.0566 2.9256 -1.0813
H -1.2196 2.7378 0.6486
H 1.1164 1.5457 -0.8898
H 1.1265 3.2162 -0.3744
H 0.9589 2.6634 1.9389
H 3.1303 2.8229 0.6746
H 3.1978 2.0684 2.2516
H 4.6643 0.7932 0.8310
H 3.4217 0.5561 -0.4098
H 3.0442 -0.2054 2.5241
H 1.3620 -0.3628 0.0016
H -0.3724 0.4695 1.6837
H 0.9027 0.4560 2.9049
H -3.2713 1.5199 0.5599
H -4.3929 -0.6588 0.1487
H -4.2541 -2.9720 -0.8439

Vibrational wavenumbers, cm⁻¹: 18, 29, 38, 88, 132, 155, 175, 208, 245, 270, 287, 320, 330, 378, 401, 406, 439, 468, 480, 502, 513, 529, 538, 603, 627, 658, 679, 700, 728, 756, 771, 786, 796, 828, 853, 866, 883, 890, 903, 917, 957, 965, 972, 981, 992, 1001, 1001, 1036, 1047, 1071, 1091, 1095, 1120, 1132, 1139, 1158, 1164, 1168, 1175, 1203, 1218, 1232, 1245, 1260, 1269, 1281, 1290, 1313, 1331, 1341, 1358, 1366, 1380, 1381, 1389, 1405, 1412, 1433, 1461, 1475, 1488, 1494, 1504, 1506, 1508, 1545, 1610, 1646, 1667, 3010, 3020, 3030, 3042, 3052, 3055, 3061, 3074, 3097, 3098, 3105, 3114, 3154, 3175, 3176, 3189, 3194, 3201, 3210
Zero-point energy: 202.3 kcal/mol
Entropy at 298.15 K (vibrations below 60 cm^-1 counted as 60): 521.7 J/(mol K)
Rotational constants (GHz): 0.551, 0.257, 0.199

### c1ccc2nc(CC[C@@H]3CC[C@H]4S[C@@H]4C3)ccc2c1, C17H19NS

38
c1ccc2nc(CC[C@@H]3CC[C@H]4S[C@@H]4C3)ccc2c1
C -3.4381 -3.2364 1.6840
C -2.3751 -3.8149 0.9552
C -1.1821 -3.1520 0.8160
C -1.0009 -1.8782 1.4035
N 0.2064 -1.2600 1.2412
C 0.3810 -0.0772 1.7897
C 1.6995 0.6058 1.5648
C 1.5839 1.7686 0.5710
C 0.9841 1.3979 -0.7841
C 1.8276 0.2881 -1.4778
C 1.5026 -0.0253 -2.9703
C 1.4633 1.3679 -3.5292
S 0.5279 2.3727 -4.7190
C 0.3295 2.0995 -2.9354
C 0.7470 2.6943 -1.6229
C -0.6325 0.5813 2.5385
C -1.8447 -0.0241 2.7076
C -2.0665 -1.2976 2.1318
C -3.2871 -2.0012 2.2602
H -4.3708 -3.7723 1.7860
H -2.5064 -4.7890 0.5062
H -0.3557 -3.5767 0.2642
H 2.0739 0.9939 2.5146
H 2.4089 -0.1377 1.2074
H 2.5779 2.1975 0.4170
H 0.9696 2.5575 1.0147
H -0.0109 0.9742 -0.6063
H 1.7253 -0.6233 -0.8877
H 2.8814 0.5831 -1.4277
H 0.5400 -0.5260 -3.0737
H 2.2770 -0.6667 -3.3905
H 2.4086 1.8745 -3.3581
H -0.5400 1.4624 -2.8049
H -0.0108 3.3089 -1.1341
H 1.6634 3.2793 -1.7182
H -0.4276 1.5522 2.9687
H -2.6342 0.4498 3.2764
H -4.0955 -1.5505 2.8212

Vibrational wavenumbers, cm⁻¹: 21, 24, 45, 79, 124, 129, 173, 220, 237, 256, 304, 324, 358, 372, 401, 406, 436, 446, 473, 484, 507, 514, 530, 573, 624, 677, 684, 707, 724, 761, 780, 784, 803, 836, 864, 869, 886, 899, 915, 925, 955, 963, 973, 974, 993, 1002, 1016, 1036, 1048, 1073, 1085, 1100, 1125, 1131, 1142, 1149, 1160, 1166, 1198, 1205, 1232, 1233, 1252, 1261, 1263, 1283, 1287, 1324, 1336, 1342, 1351, 1366, 1373, 1381, 1388, 1398, 1411, 1431, 1462, 1484, 1487, 1497, 1501, 1507, 1509, 1545, 1609, 1648, 1667, 3003, 3014, 3018, 3040, 3046, 3054, 3061, 3089, 3090, 3100, 3108, 3117, 3121, 3174, 3176, 3189, 3193, 3202, 3211
Zero-point energy: 202.3 kcal/mol
Entropy at 298.15 K (vibrations below 60 cm^-1 counted as 60): 526.7 J/(mol K)
Rotational constants (GHz): 0.608, 0.176, 0.157

### Nc1ccc(/C=C/C=C=O)cc1, C10H9NO

21
Nc1ccc(/C=C/C=C=O)cc1
N 2.2179 2.0728 -2.7965
C 1.3666 1.4007 -1.9167
C 1.8468 0.9106 -0.6983
C 1.0238 0.1900 0.1493
C -0.3116 -0.0737 -0.1802
C -1.2227 -0.8274 0.6789
C -0.9597 -1.2901 1.9124
C -1.9241 -2.0400 2.6996
C -1.6580 -2.4928 3.9115
O -1.4233 -2.8920 4.9771
C -0.7763 0.4160 -1.4037
C 0.0409 1.1409 -2.2596
H 2.9870 2.5426 -2.3490
H 1.7455 2.6827 -3.4427
H 2.8772 1.0936 -0.4208
H 1.4350 -0.1747 1.0806
H -2.2058 -1.0187 0.2604
H 0.0051 -1.1104 2.3698
H -2.9105 -2.2621 2.3187
H -1.8034 0.2278 -1.6895
H -0.3500 1.5043 -3.2013

Vibrational wavenumbers, cm⁻¹: 20, 68, 98, 122, 186, 209, 275, 286, 354, 374, 414, 431, 499, 513, 547, 606, 629, 646, 665, 730, 802, 821, 826, 857, 865, 947, 967, 972, 1031, 1082, 1097, 1145, 1150, 1200, 1240, 1266, 1310, 1328, 1338, 1360, 1425, 1473, 1559, 1627, 1655, 1673, 1685, 2174, 3141, 3167, 3168, 3172, 3184, 3192, 3202, 3566, 3669
Zero-point energy: 102.9 kcal/mol
Entropy at 298.15 K (vibrations below 60 cm^-1 counted as 60): 436.6 J/(mol K)
Rotational constants (GHz): 3.899, 0.319, 0.295